**Computed reaction enthalpies from bond strengths (gas phase, 298.15 K, bond dissociation enthalpies in kJ/mol, ±2 kJ/mol)**

C=Cc1cc(C=C)on1 + O (water) → C=Cc1cc(O)on1 + C=C (ethylene)
Broken: C-C in C=Cc1cc(C=C)on1 520.8, O-H in O (water) 496.4
Formed: C-O in C=Cc1cc(O)on1 497.1, C-H in C=C (ethylene) 462.1
ΔH = 1017.2 - 959.2 = 58.0 kJ/mol